## Heats of reaction, computed (isolated molecules, 298.15 K, ±2 kJ/mol)

{"reaction": "OCN=C=S + ClCl → OC(Cl)N=C=S + Cl", "type": "chlorination of a saturated carbon", "delta_h_kj_per_mol": -128.1}
{"reaction": "OCN=C=S → O=CN=C=S + [H][H]", "type": "loss of hydrogen from the alcohol", "delta_h_kj_per_mol": 56.9}
{"reaction": "S=C=NCBr + Cl → S=C=NCCl + Br", "type": "exchange of bromine for chlorine", "delta_h_kj_per_mol": 8.7}
{"reaction": "S=C=NCBr + N → NCN=C=S + Br", "type": "exchange of bromine for amino", "delta_h_kj_per_mol": -3.7}
{"reaction": "S=C=NCBr + ClCl → S=C=NC(Cl)Br + Cl", "type": "chlorination of a saturated carbon", "delta_h_kj_per_mol": -102.1}
{"reaction": "S=C=NCC1CC1 + ClCl → S=C=NCC1CC1Cl + Cl", "type": "chlorination of a saturated carbon", "delta_h_kj_per_mol": -113.9}
{"reaction": "S=C=NCC1CC1 + ClCl → S=C=NC(Cl)C1CC1 + Cl", "type": "chlorination of a saturated carbon", "delta_h_kj_per_mol": -118.6}
{"reaction": "S=C=NCC1CC1 + [H][H] → CC(C)CN=C=S", "type": "opening of the three-membered ring with hydrogen", "delta_h_kj_per_mol": -158.7}
{"reaction": "S=C=NCC1CC1 + [H][H] → CCCCN=C=S", "type": "opening of the three-membered ring with hydrogen", "delta_h_kj_per_mol": -150.6}
{"reaction": "S=C=NCC1CCC1 + ClCl → S=C=NCC1(Cl)CCC1 + Cl", "type": "chlorination of a saturated carbon", "delta_h_kj_per_mol": -136.5}
{"reaction": "S=C=NCC1CCC1 + C → CC1CCC1 + CN=C=S", "type": "exchange of groups with methane", "delta_h_kj_per_mol": 21.6}
{"reaction": "S=C=NCC1CCC1 + [H][H] → CCC(C)CN=C=S", "type": "opening of the four-membered ring with hydrogen", "delta_h_kj_per_mol": -149.4}
{"reaction": "S=C=NCC1CCC1 + [H][H] → CCCCCN=C=S", "type": "opening of the four-membered ring with hydrogen", "delta_h_kj_per_mol": -141.2}
{"reaction": "S=C=NCc1ccccc1 + O[N+](=O)[O-] → O=[N+]([O-])c1ccc(CN=C=S)cc1 + O", "type": "nitration of the aromatic ring with nitric acid", "delta_h_kj_per_mol": -123.5}
{"reaction": "S=C=NCc1ccccc1 + O[N+](=O)[O-] → O=[N+]([O-])c1ccccc1CN=C=S + O", "type": "nitration of the aromatic ring with nitric acid", "delta_h_kj_per_mol": -117.2}
{"reaction": "S=C=NCc1ccccc1 + ClCl → S=C=NC(Cl)c1ccccc1 + Cl", "type": "chlorination of a saturated carbon", "delta_h_kj_per_mol": -115.4}
{"reaction": "S=C=NCc1ccccc1 + C → CN=C=S + Cc1ccccc1", "type": "exchange of groups with methane", "delta_h_kj_per_mol": 13.2}
{"reaction": "S=C=NCc1cccs1 + ClCl → S=C=NC(Cl)c1cccs1 + Cl", "type": "chlorination of a saturated carbon", "delta_h_kj_per_mol": -112.1}
{"reaction": "S=C=NCc1cccs1 + O[N+](=O)[O-] → O=[N+]([O-])c1ccc(CN=C=S)s1 + O", "type": "nitration of the aromatic ring with nitric acid", "delta_h_kj_per_mol": -106.1}
{"reaction": "S=C=NCc1cccs1 + ClCl → S=C=NCc1sccc1Cl + Cl", "type": "chlorination of the aromatic ring", "delta_h_kj_per_mol": -117.7}
{"reaction": "S=C=NCc1cccs1 + O[N+](=O)[O-] → O=[N+]([O-])c1csc(CN=C=S)c1 + O", "type": "nitration of the aromatic ring with nitric acid", "delta_h_kj_per_mol": -117.4}
{"reaction": "S=C=NCc1ccncc1 + ClCl → S=C=NCc1ccnc(Cl)c1 + Cl", "type": "chlorination of the aromatic ring", "delta_h_kj_per_mol": -126.8}
{"reaction": "S=C=NCc1ccncc1 + ClCl → S=C=NCc1ccncc1Cl + Cl", "type": "chlorination of the aromatic ring", "delta_h_kj_per_mol": -122.3}
{"reaction": "S=C=NCc1ccncc1 + ClCl → S=C=NC(Cl)c1ccncc1 + Cl", "type": "chlorination of a saturated carbon", "delta_h_kj_per_mol": -112.8}
{"reaction": "S=C=NCc1ccncc1 + O[N+](=O)[O-] → O=[N+]([O-])c1cc(CN=C=S)ccn1 + O", "type": "nitration of the aromatic ring with nitric acid", "delta_h_kj_per_mol": -117.7}
{"reaction": "C#CCN=[N+]=[N-] + C#C → C#CCn1ccnn1", "type": "addition of acetylene to the azide", "delta_h_kj_per_mol": -272.3}
{"reaction": "C#CCN=[N+]=[N-] + C → C#CC + CN=[N+]=[N-]", "type": "exchange of groups with methane", "delta_h_kj_per_mol": 1.7}
{"reaction": "C#CCN=[N+]=[N-] + [H][H] → C=CCN=[N+]=[N-]", "type": "hydrogenation of the C#C bond to C=C", "delta_h_kj_per_mol": -179.7}
{"reaction": "C#CCN=[N+]=[N-] + C → C#C + CCN=[N+]=[N-]", "type": "exchange of groups with methane", "delta_h_kj_per_mol": 13.8}
{"reaction": "C=C(C)CN=[N+]=[N-] + BrBr → CC(Br)(CBr)CN=[N+]=[N-]", "type": "addition of bromine to the C=C bond", "delta_h_kj_per_mol": -118.8}
{"reaction": "C=C(C)CN=[N+]=[N-] + C → C=C(C)C + CN=[N+]=[N-]", "type": "exchange of groups with methane", "delta_h_kj_per_mol": 17.0}
{"reaction": "C=C(C)CN=[N+]=[N-] + C → C=CC + CCN=[N+]=[N-]", "type": "exchange of groups with methane", "delta_h_kj_per_mol": 23.0}
{"reaction": "C=C(C)CN=[N+]=[N-] + C=CC=C → CC1(CN=[N+]=[N-])CC=CCC1", "type": "Diels-Alder reaction with 1,3-butadiene", "delta_h_kj_per_mol": -164.6}
{"reaction": "C=CCCN=[N+]=[N-] + C → C=C + CCCN=[N+]=[N-]", "type": "exchange of groups with methane", "delta_h_kj_per_mol": 20.2}
{"reaction": "C=CCCN=[N+]=[N-] + Br → [N-]=[N+]=NCCCCBr", "type": "addition of hydrogen bromide to the C=C bond", "delta_h_kj_per_mol": -72.7}
{"reaction": "C=CCCN=[N+]=[N-] + C=CC=C → [N-]=[N+]=NCCC1CC=CCC1", "type": "Diels-Alder reaction with 1,3-butadiene", "delta_h_kj_per_mol": -166.4}
{"reaction": "C=CCCN=[N+]=[N-] + [H][H] → CCCCN=[N+]=[N-]", "type": "hydrogenation of the C=C bond", "delta_h_kj_per_mol": -126.9}
{"reaction": "CC#CCN=[N+]=[N-] + [H][H] → CC#CCN + N#N", "type": "reduction of the azide with hydrogen", "delta_h_kj_per_mol": -323.8}
{"reaction": "CC#CCN=[N+]=[N-] + C → CC#CC + CN=[N+]=[N-]", "type": "exchange of groups with methane", "delta_h_kj_per_mol": 6.9}
{"reaction": "CC#CCN=[N+]=[N-] + [H][H] → CC=CCN=[N+]=[N-]", "type": "hydrogenation of the C#C bond to C=C", "delta_h_kj_per_mol": -171.3}
{"reaction": "CC#CCN=[N+]=[N-] + ClCl → CC#CC(Cl)N=[N+]=[N-] + Cl", "type": "chlorination of a saturated carbon", "delta_h_kj_per_mol": -116.1}
{"reaction": "CC(=O)CN=[N+]=[N-] + C#C → CC(=O)Cn1ccnn1", "type": "addition of acetylene to the azide", "delta_h_kj_per_mol": -276.6}
{"reaction": "CC(=O)CN=[N+]=[N-] + NO → CC(CN=[N+]=[N-])=NO + O", "type": "oxime formation", "delta_h_kj_per_mol": -49.4}
{"reaction": "CC(=O)CN=[N+]=[N-] + C → CC(C)=O + CN=[N+]=[N-]", "type": "exchange of groups with methane", "delta_h_kj_per_mol": 8.4}
{"reaction": "CC(=O)CN=[N+]=[N-] + ClCl → [N-]=[N+]=NCC(=O)CCl + Cl", "type": "chlorination of a saturated carbon", "delta_h_kj_per_mol": -101.6}